Effects of one substituent, computed (gas phase, 298.15 K, ±0.5 kcal/mol)

Bond dissociation enthalpy

| substituent | molecule | product | bond dissociation enthalpy (kcal/mol) |
| --- | --- | --- | --- |
| bromo | C=CC(C#N)CBr | C=C[CH]CBr + [C]#N | 101.7 |
| H | C=CC(C)C#N | C=C[CH]C + [C]#N | 104.3 |
| phenoxy | C=CC(C#N)COc1ccccc1 | C=C[CH]COc1ccccc1 + [C]#N | 105.3 |
| 4-chlorophenyl | C=CC(C#N)Cc1ccc(Cl)cc1 | C=C[CH]Cc1ccc(Cl)cc1 + [C]#N | 105.4 |
| allyl | C=CCCC(C#N)C=C | C=C[CH]CCC=C + [C]#N | 105.9 |
| hydroxymethyl | C=CC(C#N)CCO | C=C[CH]CCO + [C]#N | 106.6 |
| aminomethyl | C=CC(C#N)CCN | C=C[CH]CCN + [C]#N | 106.7 |

Deprotonation enthalpy

| substituent | molecule | product | deprotonation enthalpy (kcal/mol) |
| --- | --- | --- | --- |
| nitro | O=[N+]([O-])C1CCCCC1 | O=[N+]([O-])[C-]1CCCCC1 | 357.7 |
| formyl | O=CC1CCCCC1 | O=C[C-]1CCCCC1 | 363.7 |
| acetyl | CC(=O)C1CCCCC1 | CC(=O)[C-]1CCCCC1 | 368.1 |
| carboxy | O=C(O)C1CCCCC1 | O=C(O)[C-]1CCCCC1 | 368.8 |
| methylsulfonyl | CS(=O)(=O)C1CCCCC1 | CS(=O)(=O)[C-]1CCCCC1 | 369.2 |
| methoxycarbonyl | COC(=O)C1CCCCC1 | COC(=O)[C-]1CCCCC1 | 371.9 |
| cyano | N#CC1CCCCC1 | N#C[C-]1CCCCC1 | 375.1 |
| carbamoyl | NC(=O)C1CCCCC1 | NC(=O)[C-]1CCCCC1 | 375.4 |

Hydration of the carbonyl group with O

| substituent | molecule | product | reaction enthalpy (kcal/mol) |
| --- | --- | --- | --- |
| difluoromethyl | O=C(C[N+](=O)[O-])C(F)F | O=[N+]([O-])CC(O)(O)C(F)F | -14.9 |
| cyanomethyl | N#CCC(=O)C[N+](=O)[O-] | N#CCC(O)(O)C[N+](=O)[O-] | -12.3 |
| H | O=CC[N+](=O)[O-] | O=[N+]([O-])CC(O)O | -11.8 |
| propargyl | C#CCC(=O)C[N+](=O)[O-] | C#CCC(O)(O)C[N+](=O)[O-] | -10.8 |
| benzyl | O=C(Cc1ccccc1)C[N+](=O)[O-] | O=[N+]([O-])CC(O)(O)Cc1ccccc1 | -10.3 |
| ethynyl | C#CC(=O)C[N+](=O)[O-] | C#CC(O)(O)C[N+](=O)[O-] | -9.1 |